## Calculated electron affinities of radicals (gas phase, 298.15 K, ±0.02 eV)

radical: anion; electron affinity (eV)
CC#C[CH]C(=O)OC(C)C[SiH3]: CC#C[CH-]C(=O)OC(C)C[SiH3]; 1.956